# Computed conformers (gas phase, atoms numbered as in the SMILES, hydrogens last, ±0.004 eV)

## [N-]=[N+]=CCO

conformer: shape | energy above the lowest (eV)
1: N2-C3-C4-O5 106°; C3-C4-O5-H9 -54° | 0.000
2: N2-C3-C4-O5 -76°; C3-C4-O5-H9 -51° | 0.012
3: N2-C3-C4-O5 89°; C3-C4-O5-H9 177° | 0.041
4: N2-C3-C4-O5 0°; C3-C4-O5-H9 180° | 0.159

## CC(=O)O/C=[O+]/[O-]

1: C1-C2-O4-C5 -180°; C2-O4-C5-O6 -180° | 0.000
2: C1-C2-O4-C5 168°; C2-O4-C5-O6 -33° | 0.168
3: C1-C2-O4-C5 -40°; C2-O4-C5-O6 -15° | 0.204
4: C1-C2-O4-C5 0°; C2-O4-C5-O6 -179° | 0.280

## CC(=O)O/C=[O+]\[O-]

1: C1-C2-O4-C5 -180°; C2-O4-C5-O6 -180° | 0.000
2: C1-C2-O4-C5 -1°; C2-O4-C5-O6 -180° | 0.366

## CN(C)/C=[O+]/[O-]

1: C1-N2-C4-O5 -175° | 0.000
2: C1-N2-C4-O5 179° | 0.015